## Reaction enthalpies from bond strengths (computed, gas phase, 298.15 K, bond dissociation enthalpies in kJ/mol, from a machine-learned potential, ±3 kJ/mol)

CC#C[SiH2]Cc1ccc(C#N)cc1 + chloromethane, CCl -> CC#C[SiH2]C + N#Cc1ccc(CCl)cc1: ΔH 1 kJ/mol
  broken: Si-C in CC#C[SiH2]Cc1ccc(C#N)cc1 317, C-Cl in chloromethane, CCl 350
  formed: Si-C in CC#C[SiH2]C 373, C-Cl in N#Cc1ccc(CCl)cc1 293